**Computed bond strengths of OC1C=CC=C1 (gas phase, 298.15 K, machine-learned potential, ±1.8 kJ/mol)**

bond: radicals formed | bond dissociation enthalpy (kJ/mol)
- C-H: O[C]1C=CC=C1 + [H] | 293.5
- C-O: [OH] + [CH]1C=CC=C1 | 307.0
- O-H: [O]C1C=CC=C1 + [H] | 444.3
- C-H: OC1C=[C]C=C1 + [H] | 480.9
- C-H: OC1[C]=CC=C1 + [H] | 487.7